**Reaction enthalpies from bond strengths (computed, isolated molecules, 298.15 K, bond dissociation enthalpies in kJ/mol, from a machine-learned potential, ±2 kJ/mol)**

CP(C)CPCO + ClCl (chlorine) -> OCPCl + CP(C)CCl: ΔH -146 kJ/mol
  broken: P-C in CP(C)CPCO 296, Cl-Cl in ClCl (chlorine) 242
  formed: P-Cl in OCPCl 351, C-Cl in CP(C)CCl 333

N#CCC(Cl)CCS + BrBr (bromine) -> N#CCBr + SCCC(Cl)Br: ΔH 14 kJ/mol
  broken: C-C in N#CCC(Cl)CCS 338, Br-Br in BrBr (bromine) 192
  formed: C-Br in N#CCBr 243, C-Br in SCCC(Cl)Br 273

CC(C)CCCCO + OO (hydrogen peroxide) -> CC(C)O (2-propanol) + OCCCCO: ΔH -226 kJ/mol
  broken: C-C in CC(C)CCCCO 365, O-O in OO (hydrogen peroxide) 210
  formed: C-O in CC(C)O (2-propanol) 399, C-O in OCCCCO 402